**Computed tautomers (gas phase, 298.15 K, from a machine-learned potential, ±2 kJ/mol)**

| tautomer A | tautomer B | ΔH (A to B) (kJ/mol) | ΔG (A to B) (kJ/mol) |
| --- | --- | --- | --- |
| CCOC(O)=C(N)c1ccccc1 | CCOC(=O)C(N)c1ccccc1 | -92 | -91 |
| CCOC(O)C(=N)c1ccccc1 | CCOC(=O)C(N)c1ccccc1 | -72 | -74 |